**Tautomers, calculated (gas phase, 298.15 K, from a machine-learned potential, ±0.4 kcal/mol)**

tautomer A: tautomer B | ΔH (A to B) (kcal/mol) | ΔG (A to B) (kcal/mol)
NCCC(=O)C=CCO: NCC=C(O)C=CCO | 5.2 | 5.8
C=CCC(=NO)P(C)C: C=CCC(N=O)P(C)C | 15.7 | 15.1